# Effects of one substituent, computed (isolated molecules, 298.15 K, ±2 kJ/mol)

## Bond dissociation enthalpy

substituent: molecule | product | bond dissociation enthalpy (kJ/mol)
- vinyl: C=CCC(C)CNC(C)=O | [CH2]C=C + C[CH]CNC(C)=O | 312
- phenyl: CC(=O)NCC(C)Cc1ccccc1 | C[CH]CNC(C)=O + [CH2]c1ccccc1 | 328
- ethynyl: C#CCC(C)CNC(C)=O | C#C[CH2] + C[CH]CNC(C)=O | 332
- methylthio: CSCC(C)CNC(C)=O | [CH2]SC + C[CH]CNC(C)=O | 343
- dimethylamino: CC(=O)NCC(C)CN(C)C | C[CH]CNC(C)=O + [CH2]N(C)C | 346
- formyl: CC(=O)NCC(C)CC=O | C[CH]CNC(C)=O + [CH2]C=O | 349
- amino: CC(=O)NCC(C)CN | C[CH]CNC(C)=O + [CH2]N | 350
- cyano: CC(=O)NCC(C)CC#N | C[CH]CNC(C)=O + [CH2]C#N | 353
- mercapto: CC(=O)NCC(C)CS | C[CH]CNC(C)=O + [CH2]S | 354
- cyclopropyl: CC(=O)NCC(C)CC1CC1 | C[CH]CNC(C)=O + [CH2]C1CC1 | 359
- acetyl: CC(=O)CC(C)CNC(C)=O | [CH2]C(C)=O + C[CH]CNC(C)=O | 360
- carboxy: CC(=O)NCC(C)CC(=O)O | C[CH]CNC(C)=O + [CH2]C(=O)O | 363
- methoxycarbonyl: COC(=O)CC(C)CNC(C)=O | [CH2]C(=O)OC + C[CH]CNC(C)=O | 364
- tert-butyl: CC(=O)NCC(C)CC(C)(C)C | C[CH]CNC(C)=O + [CH2]C(C)(C)C | 366
- methoxy: COCC(C)CNC(C)=O | [CH2]OC + C[CH]CNC(C)=O | 366
- methyl: CCC(C)CNC(C)=O | [CH2]C + C[CH]CNC(C)=O | 367
- ethyl: CCCC(C)CNC(C)=O | [CH2]CC + C[CH]CNC(C)=O | 368
- acetamido: CC(=O)NCC(C)CNC(C)=O | [CH2]NC(C)=O + C[CH]CNC(C)=O | 368
- isopropyl: CC(=O)NCC(C)CC(C)C | C[CH]CNC(C)=O + [CH2]C(C)C | 370
- H: CC(=O)NCC(C)C | C[CH]CNC(C)=O + [CH3] | 373
- chloro: CC(=O)NCC(C)CCl | C[CH]CNC(C)=O + [CH2]Cl | 374
- acetoxy: CC(=O)NCC(C)COC(C)=O | C[CH]CNC(C)=O + [CH2]OC(C)=O | 376
- carbamoyl: CC(=O)NCC(C)CC(N)=O | C[CH]CNC(C)=O + [CH2]C(N)=O | 377
- aminomethyl: CC(=O)NCC(C)CCN | C[CH]CNC(C)=O + [CH2]CN | 378
- benzyl: CC(=O)NCC(C)CCc1ccccc1 | C[CH]CNC(C)=O + [CH2]Cc1ccccc1 | 379
- hydroxy: CC(=O)NCC(C)CO | C[CH]CNC(C)=O + [CH2]O | 379
- bromo: CC(=O)NCC(C)CBr | C[CH]CNC(C)=O + [CH2]Br | 380
- fluoro: CC(=O)NCC(C)CF | C[CH]CNC(C)=O + [CH2]F | 384
- nitro: CC(=O)NCC(C)C[N+](=O)[O-] | C[CH]CNC(C)=O + [CH2][N+](=O)[O-] | 385
- hydroxymethyl: CC(=O)NCC(C)CCO | C[CH]CNC(C)=O + [CH2]CO | 385
- trifluoromethyl: CC(=O)NCC(C)CC(F)(F)F | C[CH]CNC(C)=O + [CH2]C(F)(F)F | 386
- methylsulfonyl: CC(=O)NCC(C)CS(C)(=O)=O | C[CH]CNC(C)=O + [CH2]S(C)(=O)=O | 396

## Deprotonation enthalpy

substituent: molecule | product | deprotonation enthalpy (kJ/mol)
- nitro: O=C(OC[N+](=O)[O-])c1cccc(S)c1 | O=C(O[CH-][N+](=O)[O-])c1cccc(S)c1 | 1457
- formyl: O=CCOC(=O)c1cccc(S)c1 | O=C[CH-]OC(=O)c1cccc(S)c1 | 1467
- acetyl: CC(=O)COC(=O)c1cccc(S)c1 | CC(=O)[CH-]OC(=O)c1cccc(S)c1 | 1481
- carboxy: O=C(O)COC(=O)c1cccc(S)c1 | O=C(O)[CH-]OC(=O)c1cccc(S)c1 | 1497
- methylsulfonyl: CS(=O)(=O)COC(=O)c1cccc(S)c1 | CS(=O)(=O)[CH-]OC(=O)c1cccc(S)c1 | 1497
- cyano: N#CCOC(=O)c1cccc(S)c1 | N#C[CH-]OC(=O)c1cccc(S)c1 | 1502
- methoxycarbonyl: COC(=O)COC(=O)c1cccc(S)c1 | COC(=O)[CH-]OC(=O)c1cccc(S)c1 | 1507
- carbamoyl: NC(=O)COC(=O)c1cccc(S)c1 | NC(=O)[CH-]OC(=O)c1cccc(S)c1 | 1520

## Proton affinity

substituent: molecule | product | proton affinity (kJ/mol)
- cyano: CN(CC(F)(F)F)C(=O)CC#N | CN(CC(F)(F)F)C(=[OH+])CC#N | 838
- nitro: CN(CC(F)(F)F)C(=O)C[N+](=O)[O-] | CN(CC(F)(F)F)C(=[OH+])C[N+](=O)[O-] | 848
- trifluoromethyl: CN(CC(F)(F)F)C(=O)CC(F)(F)F | CN(CC(F)(F)F)C(=[OH+])CC(F)(F)F | 852
- fluoro: CN(CC(F)(F)F)C(=O)CF | CN(CC(F)(F)F)C(=[OH+])CF | 864
- chloro: CN(CC(F)(F)F)C(=O)CCl | CN(CC(F)(F)F)C(=[OH+])CCl | 867
- bromo: CN(CC(F)(F)F)C(=O)CBr | CN(CC(F)(F)F)C(=[OH+])CBr | 867
- methylsulfonyl: CN(CC(F)(F)F)C(=O)CS(C)(=O)=O | CN(CC(F)(F)F)C(=[OH+])CS(C)(=O)=O | 871
- H: CC(=O)N(C)CC(F)(F)F | CC(=[OH+])N(C)CC(F)(F)F | 877
- hydroxy: CN(CC(F)(F)F)C(=O)CO | CN(CC(F)(F)F)C(=[OH+])CO | 879
- 4-pyridyl: CN(CC(F)(F)F)C(=O)Cc1ccncc1 | CN(CC(F)(F)F)C(=[OH+])Cc1ccncc1 | 884
- ethynyl: C#CCC(=O)N(C)CC(F)(F)F | C#CCC(=[OH+])N(C)CC(F)(F)F | 886
- mercapto: CN(CC(F)(F)F)C(=O)CS | CN(CC(F)(F)F)C(=[OH+])CS | 887
- methyl: CCC(=O)N(C)CC(F)(F)F | CCC(=[OH+])N(C)CC(F)(F)F | 887
- ethyl: CCCC(=O)N(C)CC(F)(F)F | CCCC(=[OH+])N(C)CC(F)(F)F | 891
- isopropyl: CC(C)CC(=O)N(C)CC(F)(F)F | CC(C)CC(=[OH+])N(C)CC(F)(F)F | 893
- formyl: CN(CC(F)(F)F)C(=O)CC=O | CN(CC(F)(F)F)C(=[OH+])CC=O | 894
- vinyl: C=CCC(=O)N(C)CC(F)(F)F | C=CCC(=[OH+])N(C)CC(F)(F)F | 897
- carboxy: CN(CC(F)(F)F)C(=O)CC(=O)O | CN(CC(F)(F)F)C(=[OH+])CC(=O)O | 898
- methylthio: CSCC(=O)N(C)CC(F)(F)F | CSCC(=[OH+])N(C)CC(F)(F)F | 899
- tert-butyl: CN(CC(F)(F)F)C(=O)CC(C)(C)C | CN(CC(F)(F)F)C(=[OH+])CC(C)(C)C | 901
- isopropenyl: C=C(C)CC(=O)N(C)CC(F)(F)F | C=C(C)CC(=[OH+])N(C)CC(F)(F)F | 903
- methoxy: COCC(=O)N(C)CC(F)(F)F | COCC(=[OH+])N(C)CC(F)(F)F | 903
- phenyl: CN(CC(F)(F)F)C(=O)Cc1ccccc1 | CN(CC(F)(F)F)C(=[OH+])Cc1ccccc1 | 906
- cyclopropyl: CN(CC(F)(F)F)C(=O)CC1CC1 | CN(CC(F)(F)F)C(=[OH+])CC1CC1 | 909
- benzyl: CN(CC(F)(F)F)C(=O)CCc1ccccc1 | CN(CC(F)(F)F)C(=[OH+])CCc1ccccc1 | 909
- hydroxymethyl: CN(CC(F)(F)F)C(=O)CCO | CN(CC(F)(F)F)C(=[OH+])CCO | 910
- acetyl: CC(=O)CC(=O)N(C)CC(F)(F)F | CC(=O)CC(=[OH+])N(C)CC(F)(F)F | 911
- methoxycarbonyl: COC(=O)CC(=O)N(C)CC(F)(F)F | COC(=O)CC(=[OH+])N(C)CC(F)(F)F | 918
- carbamoyl: CN(CC(F)(F)F)C(=O)CC(N)=O | CN(CC(F)(F)F)C(=[OH+])CC(N)=O | 921
- amino: CN(CC(F)(F)F)C(=O)CN | CN(CC(F)(F)F)C(=[OH+])CN | 921
- acetamido: CC(=O)NCC(=O)N(C)CC(F)(F)F | CC(=O)NCC(=[OH+])N(C)CC(F)(F)F | 921